**Calculated enthalpies of isomers (gas phase, 298.15 K)**

C15H26N2O2 (±1.2 kJ/mol)

isomer: ΔH relative to the lowest isomer listed (kJ/mol)
O=C(N[C@]12CCCC[C@@H]1CCCOC2)[C@@H]1CCCN1: 0.0
O=C(N[C@]12CCCC[C@@H]1CCCOC2)[C@H]1CCCN1: 1.1
O=C(N[C@]12CCCC[C@H]1CCCOC2)[C@@H]1CCCN1: 4.9
O=C(N[C@]12CCCC[C@H]1CCCOC2)[C@H]1CCCN1: 15.3

C17H22N4O2 (±1.4 kJ/mol)

O=C(C[C@H]1CNCO[C@H]2CCCC[C@H]12)c1cc2[nH]cnc2cn1: 0.0
O=C(C[C@H]1CNCO[C@H]2CCCC[C@@H]12)c1cc2[nH]cnc2cn1: 6.0
O=C(C[C@H]1CNCO[C@@H]2CCCC[C@H]12)c1cc2[nH]cnc2cn1: 6.7
O=C(C[C@H]1CNCO[C@@H]2CCCC[C@@H]12)c1cc2[nH]cnc2cn1: 17.4

C11H18N4O4S2 (±4 kJ/mol)

NS(=O)(=O)[C@H](COC(=O)N[C@H]1CCCCN1)c1ccsn1: 0.0
CS(=O)(=O)[C@H]1CCN(COc2csnn2)C[C@@H](C(N)=O)C1: 147.0
CCc1cc(CS[C@H]2CN[C@H](OCS(N)(=O)=O)O2)cnn1: 210.8

C4H7BrOSi (±0.7 kJ/mol)

O=C[C@H](Br)/C=C/[SiH3]: 0.0
O=C[C@H](Br)/C=C\[SiH3]: 5.6

C16H21N5O3 (±1.4 kJ/mol)

C/C(=C/c1cnnnc1)[C@H]1c2nc(O)[nH]c2CCCC[C@@H]1OCO: 0.0
C/C(=C/c1cnnnc1)[C@H]1c2nc(O)[nH]c2CCCC[C@H]1OCO: 9.1
C/C(=C\c1cnnnc1)[C@H]1c2nc(O)[nH]c2CCCC[C@H]1OCO: 14.4
C/C(=C\c1cnnnc1)[C@H]1c2nc(O)[nH]c2CCCC[C@@H]1OCO: 17.4

C12H18ClN3O (±1.1 kJ/mol)

CC(C)[C@]1(Cl)Cc2nn(C)cc2[C@@H](C(N)=O)C1: 0.0
CC(C)[C@]1(Cl)Cc2nn(C)cc2[C@H](C(N)=O)C1: 0.3

C13H13NO3S (±1.2 kJ/mol)

C=C[C@H](S/C=C/c1ccc([N+](=O)[O-])cc1)[C@H]1CO1: 0.0
C=C[C@H](S/C=C/c1ccc([N+](=O)[O-])cc1)[C@@H]1CO1: 0.4
C=C[C@H](S/C=C\c1ccc([N+](=O)[O-])cc1)[C@H]1CO1: 2.7
C=C[C@H](S/C=C\c1ccc([N+](=O)[O-])cc1)[C@@H]1CO1: 3.6

C8H8F3NS (±2 kJ/mol)

FC(F)(F)c1cccc(NCS)c1: 0.0
FC(F)(F)CNc1cccc(S)c1: 0.7